## Isomers, calculated (gas phase, 298.15 K, machine-learned potential, ±1.3 kJ/mol)

### C6H9NO2

isomer: relative enthalpy (kJ/mol)
COC(=O)/C=C/C=C/N: 0
COC(=O)/C=C/C=C\N: 3
COC(=O)/C=C\C=C\N: 3
COC(=O)/C=C\C=C/N: 11

### C19H35NO2S

CC(=O)N(C(C)C)[C@@H]1CCC[C@@H](S[C@H]2CCCCCCO2)CC1: 0
CC(=O)N(C(C)C)[C@@H]1CCC[C@H](S[C@@H]2CCCCCCO2)CC1: 3
CC(=O)N(C(C)C)[C@@H]1CCC[C@@H](S[C@@H]2CCCCCCO2)CC1: 7
CC(=O)N(C(C)C)[C@@H]1CCC[C@H](S[C@H]2CCCCCCO2)CC1: 15

### C14H15N3O2S

CNc1cccc(S(N)(=O)=O)c1/C=N/c1ccccc1: 0
CNc1cccc(S(N)(=O)=O)c1/C=N\c1ccccc1: 27